**Calculated bond strengths (isolated molecules, 298.15 K, from a machine-learned potential, ±0.6 kcal/mol)**

CS(=O)(=O)c1ccn(Cc2cnc[nH]2)n1

| bond | radicals formed | bond dissociation enthalpy (kcal/mol) |
| --- | --- | --- |
| C-H | CS(=O)(=O)c1[c]cn(Cc2cnc[nH]2)n1 + hydrogen atom ([H]) | 122.9 |
| C-H | CS(=O)(=O)c1c[c]n(Cc2cnc[nH]2)n1 + hydrogen atom ([H]) | 120.4 |
| C-H | CS(=O)(=O)c1ccn(Cc2[c]nc[nH]2)n1 + hydrogen atom ([H]) | 117.3 |
| C-H | CS(=O)(=O)c1ccn(Cc2cn[c][nH]2)n1 + hydrogen atom ([H]) | 117.3 |
| C-C | [CH2]n1ccc(S(C)(=O)=O)n1 + [c]1cnc[nH]1 | 107.5 |
| C-H | [CH2]S(=O)(=O)c1ccn(Cc2cnc[nH]2)n1 + hydrogen atom ([H]) | 104.6 |
| N-H | CS(=O)(=O)c1ccn(CC2=CN=C[N]2)n1 + hydrogen atom ([H]) | 97.4 |
| C-N | CS(=O)(=O)C1=N[N]C=C1 + [CH2]c1cnc[nH]1 | 86.8 |
| C-S | C[S](=O)=O + [c]1ccn(Cc2cnc[nH]2)n1 | 85.7 |
| C-H | CS(=O)(=O)c1ccn([CH]c2cnc[nH]2)n1 + hydrogen atom ([H]) | 81.7 |
| C-S | methyl radical ([CH3]) + O=[S](=O)c1ccn(Cc2cnc[nH]2)n1 | 73.2 |

CS(=O)(=O)c1cn[nH]c1

| bond | radicals formed | bond dissociation enthalpy (kcal/mol) |
| --- | --- | --- |
| C-H | CS(=O)(=O)c1[c][nH]nc1 + hydrogen atom ([H]) | 121.7 |
| C-H | CS(=O)(=O)c1[c]n[nH]c1 + hydrogen atom ([H]) | 119.0 |
| N-H | CS(=O)(=O)C1=C[N]N=C1 + hydrogen atom ([H]) | 112.6 |
| C-H | [CH2]S(=O)(=O)c1cn[nH]c1 + hydrogen atom ([H]) | 104.2 |
| C-S | C[S](=O)=O + [c]1cn[nH]c1 | 89.8 |
| C-S | methyl radical ([CH3]) + O=[S](=O)c1cn[nH]c1 | 72.7 |

CS(=O)(=O)c1cnc(CCO)cn1

| bond | radicals formed | bond dissociation enthalpy (kcal/mol) |
| --- | --- | --- |
| C-H | CS(=O)(=O)c1[c]nc(CCO)cn1 + hydrogen atom ([H]) | 110.6 |
| C-H | CS(=O)(=O)c1cnc(CCO)[c]n1 + hydrogen atom ([H]) | 108.2 |
| O-H | CS(=O)(=O)c1cnc(CC[O])cn1 + hydrogen atom ([H]) | 106.4 |
| C-H | [CH2]S(=O)(=O)c1cnc(CCO)cn1 + hydrogen atom ([H]) | 104.8 |
| C-C | CS(=O)(=O)c1cn[c]cn1 + [CH2]CO | 102.8 |
| C-O | [CH2]Cc1cnc(S(C)(=O)=O)cn1 + hydroxyl radical ([OH]) | 96.2 |
| C-H | CS(=O)(=O)c1cnc(C[CH]O)cn1 + hydrogen atom ([H]) | 94.0 |
| C-H | CS(=O)(=O)c1cnc([CH]CO)cn1 + hydrogen atom ([H]) | 89.1 |
| C-C | [CH2]c1cnc(S(C)(=O)=O)cn1 + [CH2]O | 77.2 |
| C-S | C[S](=O)=O + OCCc1cn[c]cn1 | 75.3 |
| C-S | methyl radical ([CH3]) + O=[S](=O)c1cnc(CCO)cn1 | 73.2 |

CS(=O)(=O)c1cnc(Sc2ncc(C#N)cn2)c(F)c1

| bond | radicals formed | bond dissociation enthalpy (kcal/mol) |
| --- | --- | --- |
| C-C | CS(=O)(=O)c1cnc(Sc2nc[c]cn2)c(F)c1 + [C]#N | 133.3 |
| C-F | CS(=O)(=O)c1c[c]c(Sc2ncc(C#N)cn2)nc1 + fluorine atom ([F]) | 123.8 |
| C-H | CS(=O)(=O)c1[c]c(F)c(Sc2ncc(C#N)cn2)nc1 + hydrogen atom ([H]) | 116.6 |
| C-H | CS(=O)(=O)c1[c]nc(Sc2ncc(C#N)cn2)c(F)c1 + hydrogen atom ([H]) | 110.0 |
| C-H | CS(=O)(=O)c1cnc(Sc2n[c]c(C#N)cn2)c(F)c1 + hydrogen atom ([H]) | 108.3 |
| C-H | [CH2]S(=O)(=O)c1cnc(Sc2ncc(C#N)cn2)c(F)c1 + hydrogen atom ([H]) | 104.4 |
| C-S | CS(=O)(=O)c1cnc([S])c(F)c1 + N#Cc1cn[c]nc1 | 84.3 |
| C-S | CS(=O)(=O)c1cn[c]c(F)c1 + N#Cc1cnc([S])nc1 | 83.5 |
| C-S | C[S](=O)=O + N#Cc1cnc(Sc2nc[c]cc2F)nc1 | 80.8 |
| C-S | methyl radical ([CH3]) + N#Cc1cnc(Sc2ncc([S](=O)=O)cc2F)nc1 | 72.6 |

CS(=O)(=O)c1cnc2c(Cl)nc(C=NO)cc2n1

| bond | radicals formed | bond dissociation enthalpy (kcal/mol) |
| --- | --- | --- |
| C-H | CS(=O)(=O)c1cnc2c(Cl)nc(C=NO)[c]c2n1 + hydrogen atom ([H]) | 116.9 |
| C-C | CS(=O)(=O)c1cnc2c(Cl)n[c]cc2n1 + [CH]=NO | 110.0 |
| C-H | CS(=O)(=O)c1[c]nc2c(Cl)nc(C=NO)cc2n1 + hydrogen atom ([H]) | 109.1 |
| C-H | CS(=O)(=O)c1cnc2c(Cl)nc([C]=NO)cc2n1 + hydrogen atom ([H]) | 106.1 |
| C-H | [CH2]S(=O)(=O)c1cnc2c(Cl)nc(C=NO)cc2n1 + hydrogen atom ([H]) | 105.4 |
| C-Cl | CS(=O)(=O)c1cnc2[c]nc(C=NO)cc2n1 + chlorine atom ([Cl]) | 91.6 |
| O-H | CS(=O)(=O)c1cnc2c(Cl)nc(C=N[O])cc2n1 + hydrogen atom ([H]) | 82.9 |
| C-S | methyl radical ([CH3]) + O=[S](=O)c1cnc2c(Cl)nc(C=NO)cc2n1 | 73.5 |
| C-S | C[S](=O)=O + ON=Cc1cc2n[c]cnc2c(Cl)n1 | 72.7 |
| N-O | CS(=O)(=O)c1cnc2c(Cl)nc(C=[N])cc2n1 + hydroxyl radical ([OH]) | 63.9 |

CS(=O)(=O)c1cnn[nH]1

| bond | radicals formed | bond dissociation enthalpy (kcal/mol) |
| --- | --- | --- |
| C-H | CS(=O)(=O)c1[c]nn[nH]1 + hydrogen atom ([H]) | 120.7 |
| N-H | CS(=O)(=O)C1=CN=N[N]1 + hydrogen atom ([H]) | 109.3 |
| C-H | [CH2]S(=O)(=O)c1cnn[nH]1 + hydrogen atom ([H]) | 104.4 |
| C-S | C[S](=O)=O + [c]1cnn[nH]1 | 86.7 |
| C-S | methyl radical ([CH3]) + O=[S](=O)c1cnn[nH]1 | 74.0 |

CS(=O)(=O)c1cnnnc1C(=O)Oc1ccccc1N

| bond | radicals formed | bond dissociation enthalpy (kcal/mol) |
| --- | --- | --- |
| C-H | CS(=O)(=O)c1cnnnc1C(=O)Oc1[c]cccc1N + hydrogen atom ([H]) | 114.7 |
| C-H | CS(=O)(=O)c1cnnnc1C(=O)Oc1c[c]ccc1N + hydrogen atom ([H]) | 114.2 |
| C-H | CS(=O)(=O)c1cnnnc1C(=O)Oc1ccc[c]c1N + hydrogen atom ([H]) | 113.6 |
| C-H | CS(=O)(=O)c1cnnnc1C(=O)Oc1cc[c]cc1N + hydrogen atom ([H]) | 113.0 |
| C-H | CS(=O)(=O)c1[c]nnnc1C(=O)Oc1ccccc1N + hydrogen atom ([H]) | 110.4 |
| C-O | CS(=O)(=O)c1cnnnc1C([O])=O + Nc1[c]cccc1 | 108.9 |
| C-N | CS(=O)(=O)c1cnnnc1C(=O)Oc1[c]cccc1 + amino radical ([NH2]) | 108.5 |
| C-H | [CH2]S(=O)(=O)c1cnnnc1C(=O)Oc1ccccc1N + hydrogen atom ([H]) | 105.0 |
| C-C | CS(=O)(=O)c1[c]nnnc1 + Nc1ccccc1O[C]=O | 99.0 |
| N-H | CS(=O)(=O)c1cnnnc1C(=O)Oc1ccccc1[NH] + hydrogen atom ([H]) | 93.3 |
| C-S | C[S](=O)=O + Nc1ccccc1OC(=O)c1[c]cnnn1 | 79.0 |
| C-S | methyl radical ([CH3]) + Nc1ccccc1OC(=O)c1nnncc1[S](=O)=O | 75.7 |
| C-O | CS(=O)(=O)c1cnnnc1[C]=O + Nc1ccccc1[O] | 66.1 |

CS(=O)(=O)c1cnnnc1F

| bond | radicals formed | bond dissociation enthalpy (kcal/mol) |
| --- | --- | --- |
| C-F | CS(=O)(=O)c1[c]nnnc1 + fluorine atom ([F]) | 123.0 |
| C-H | CS(=O)(=O)c1[c]nnnc1F + hydrogen atom ([H]) | 112.0 |
| C-H | [CH2]S(=O)(=O)c1cnnnc1F + hydrogen atom ([H]) | 104.7 |
| C-S | C[S](=O)=O + Fc1[c]cnnn1 | 76.1 |
| C-S | methyl radical ([CH3]) + O=[S](=O)c1cnnnc1F | 74.8 |